Conformers, computed (isolated molecules, atoms numbered as in the SMILES, hydrogens last, from a machine-learned potential, ±0.1 kcal/mol)

CP(C)[C@]12CC[C@](S)(S(=O)(=O)c3cnncn3)N[C@@H]1SCOC2:

conformer	shape	energy above the lowest (kcal/mol)
1	C1-P2-C4-C5 -180°; C6-C7-S8-H34 -57°; C6-C7-S9-O10 55°; C7-S9-C12-C13 -89°; P2 on C4 axial; C23 on C4 equatorial; S8 on C7 axial; S9 on C7 equatorial; S20 on C19 equatorial; P2 on C4 axial; C5 on C4 equatorial; N18 on C19 equatorial	0.00
2	C1-P2-C4-C5 -145°; C6-C7-S8-H34 157°; C6-C7-S9-O10 55°; C7-S9-C12-C13 -102°; P2 on C4 axial; C23 on C4 equatorial; S8 on C7 axial; S9 on C7 equatorial; S20 on C19 equatorial; P2 on C4 axial; C5 on C4 equatorial; N18 on C19 equatorial	1.58
3	C1-P2-C4-C5 -144°; C6-C7-S8-H34 -32°; C6-C7-S9-O10 -32°; C7-S9-C12-C13 125°; P2 on C4 axial; C23 on C4 equatorial; S8 on C7 axial; S9 on C7 equatorial; S20 on C19 equatorial; P2 on C4 axial; C5 on C4 equatorial; N18 on C19 equatorial	3.47
4	C1-P2-C4-C5 -23°; C6-C7-S8-H34 -54°; C6-C7-S9-O10 -72°; C7-S9-C12-C13 -131°; P2 on C4 axial; C23 on C4 equatorial; S8 on C7 axial; S9 on C7 equatorial; S20 on C19 equatorial; P2 on C4 axial; C5 on C4 equatorial; N18 on C19 equatorial; hydrogen bond N18-H···N17 2.23 Å	3.69
5	C1-P2-C4-C5 -22°; C6-C7-S8-H34 -31°; C6-C7-S9-O10 -34°; C7-S9-C12-C13 122°; P2 on C4 axial; C23 on C4 equatorial; S8 on C7 axial; S9 on C7 equatorial; S20 on C19 equatorial; P2 on C4 axial; C5 on C4 equatorial; N18 on C19 equatorial	4.60

CP(C)[C@]12CC[C@@](S)(S(=O)(=O)c3cnncn3)N[C@H]1SCOC2:

conformer	shape	energy above the lowest (kcal/mol)
1	C1-P2-C4-C5 -149°; C6-C7-S8-H34 52°; C6-C7-S9-O10 175°; C7-S9-C12-C13 100°; P2 on C4 equatorial; C23 on C4 axial; S8 on C7 axial; S9 on C7 equatorial; S20 on C19 equatorial; P2 on C4 axial; C5 on C4 equatorial; N18 on C19 axial	0.00
2	C1-P2-C4-C5 87°; C6-C7-S8-H34 53°; C6-C7-S9-O10 174°; C7-S9-C12-C13 100°; P2 on C4 equatorial; C23 on C4 axial; S8 on C7 axial; S9 on C7 equatorial; S20 on C19 equatorial; P2 on C4 axial; C5 on C4 equatorial; N18 on C19 axial	0.80
3	C1-P2-C4-C5 -32°; C6-C7-S8-H34 54°; C6-C7-S9-O10 -60°; C7-S9-C12-C13 128°; P2 on C4 equatorial; C23 on C4 axial; S8 on C7 axial; S9 on C7 equatorial; S20 on C19 equatorial; P2 on C4 axial; C5 on C4 equatorial; N18 on C19 axial; hydrogen bond N18-H···N17 2.24 Å	1.56
4	C1-P2-C4-C5 -149°; C6-C7-S8-H34 176°; C6-C7-S9-O10 -87°; C7-S9-C12-C13 -137°; P2 on C4 equatorial; C23 on C4 axial; S8 on C7 axial; S9 on C7 equatorial; S20 on C19 equatorial; P2 on C4 axial; C5 on C4 equatorial; N18 on C19 axial	3.49
5	C1-P2-C4-C5 178°; C6-C7-S8-H34 172°; C6-C7-S9-O10 -48°; C7-S9-C12-C13 -99°	4.50

CP(C)[C@]12CC[C@@H]1CCCN(C(=O)C/C=C\C1CCCC1)C2:

conformer	shape	energy above the lowest (kcal/mol)
1	C1-P2-C4-C5 38°; C10-N11-C12-O13 -1°; N11-C12-C14-C15 71°; C12-C14-C15-C16 -126°; C15-C16-C17-C18 -122°	0.00
2	C1-P2-C4-C5 -66°; C10-N11-C12-O13 -174°; N11-C12-C14-C15 -76°; C12-C14-C15-C16 136°; C15-C16-C17-C18 116°	0.14
3	C1-P2-C4-C5 38°; C10-N11-C12-O13 179°; N11-C12-C14-C15 -76°; C12-C14-C15-C16 -11°; C15-C16-C17-C18 -133°	1.16
4	C1-P2-C4-C5 38°; C10-N11-C12-O13 179°; N11-C12-C14-C15 162°; C12-C14-C15-C16 -138°; C15-C16-C17-C18 124°	1.99
5	C1-P2-C4-C5 35°; C10-N11-C12-O13 -175°; N11-C12-C14-C15 -178°; C12-C14-C15-C16 -137°; C15-C16-C17-C18 96°	2.25

CP(C)[C@]12CC[C@@H]1CCNC2:

conformer	shape	energy above the lowest (kcal/mol)
1	C1-P2-C4-C5 -64°; P2 on C4 axial; C5 on C4 equatorial; C6 on C7 equatorial	0.00
2	C1-P2-C4-C5 -174°; P2 on C4 axial; C5 on C4 equatorial; C6 on C7 equatorial	0.82
3	C1-P2-C4-C5 35°	4.41
4	C1-P2-C4-C5 67°; P2 on C4 axial; C5 on C4 equatorial; C6 on C7 equatorial	4.95

CP(C)[C@]12CC[C@H]1OC[C@H]([N+](=O)[O-])[C@H]([Si](C)(C)CB(O)O)N2:

conformer	shape	energy above the lowest (kcal/mol)
1	C1-P2-C4-C5 -81°; C9-C10-N11-O12 -49°; C10-C14-Si15-C16 47°; C14-Si15-C18-B19 134°; Si15-C18-B19-O20 -89°; hydrogen bond O20-H···O13 2.09 Å	0.00
2	C1-P2-C4-C5 42°; C9-C10-N11-O12 -58°; C10-C14-Si15-C16 -67°; C14-Si15-C18-B19 -39°; Si15-C18-B19-O20 -51°	2.49
3	C1-P2-C4-C5 173°; C9-C10-N11-O12 146°; C10-C14-Si15-C16 167°; C14-Si15-C18-B19 52°; Si15-C18-B19-O20 -88°	5.62
4	C1-P2-C4-C5 -85°; C9-C10-N11-O12 -40°; C10-C14-Si15-C16 -77°; C14-Si15-C18-B19 -84°; Si15-C18-B19-O20 76°	6.04
5	C1-P2-C4-C5 55°; C9-C10-N11-O12 141°; C10-C14-Si15-C16 -75°; C14-Si15-C18-B19 -171°; Si15-C18-B19-O20 94°	7.20

CP(C)[C@]12CC[C@H]1OC[C@H]([N+](=O)[O-])[C@@H]([Si](C)(C)CB(O)O)N2:

conformer	shape	energy above the lowest (kcal/mol)
1	C1-P2-C4-C5 44°; C9-C10-N11-O12 -51°; C10-C14-Si15-C16 169°; C14-Si15-C18-B19 137°; Si15-C18-B19-O20 86°; hydrogen bond O21-H···O13 2.07 Å	0.00
2	C1-P2-C4-C5 50°; C9-C10-N11-O12 114°; C10-C14-Si15-C16 -54°; C14-Si15-C18-B19 78°; Si15-C18-B19-O20 -83°	2.42
3	C1-P2-C4-C5 43°; C9-C10-N11-O12 -95°; C10-C14-Si15-C16 -114°; C14-Si15-C18-B19 -180°; Si15-C18-B19-O20 -84°	3.68
4	C1-P2-C4-C5 -57°; C9-C10-N11-O12 -60°; C10-C14-Si15-C16 169°; C14-Si15-C18-B19 -168°; Si15-C18-B19-O20 -80°	5.50
5	C1-P2-C4-C5 -56°; C9-C10-N11-O12 99°; C10-C14-Si15-C16 148°; C14-Si15-C18-B19 69°; Si15-C18-B19-O20 -134°	6.34